# Bonds broken and formed (calculated, isolated molecules, 298.15 K, bond dissociation enthalpies in kJ/mol, machine-learned potential, ±2 kJ/mol)

O=[N+]([O-])C(O)c1ncccn1 + hydrogen peroxide, OO -> Oc1ncccn1 + O=[N+]([O-])C(O)O; broken C-C in O=[N+]([O-])C(O)c1ncccn1 370.8, O-O in hydrogen peroxide, OO 209.5; formed C-O in Oc1ncccn1 493.7, C-O in O=[N+]([O-])C(O)O 373.3; ΔH 580.3 - 867.0 = -286.7 kJ/mol